Enthalpies of isomers of C12H13F2NO (computed, gas phase, 298.15 K, machine-learned potential, ±0.3 kcal/mol):

isomer	relative enthalpy (kcal/mol)
C=C[C@H](O/C=C\c1ccc(N)cc1)C(F)F	0.0
C=C[C@H](O/C=C/c1ccc(N)cc1)C(F)F	0.3